## Computed conformers (isolated molecules, atoms numbered as in the SMILES, hydrogens last, ±0.1 kcal/mol)

### CS(=O)(=O)/C=N\OC(=O)CS(C)(=O)=O

conformer	shape	energy above the lowest (kcal/mol)
1	C1-S2-C5-N6 64°; C5-N6-O7-C8 -170°; N6-O7-C8-O9 2°; O7-C8-C10-S11 -95°; C8-C10-S11-C12 -67°	0.00
2	C1-S2-C5-N6 -64°; C5-N6-O7-C8 160°; N6-O7-C8-O9 -12°; O7-C8-C10-S11 50°; C8-C10-S11-C12 -86°	0.35
3	C1-S2-C5-N6 64°; C5-N6-O7-C8 132°; N6-O7-C8-O9 -12°; O7-C8-C10-S11 67°; C8-C10-S11-C12 48°	0.42

### CS(=O)(=O)/C=N\OC(=O)C[N+](=O)[O-]

conformer	shape	energy above the lowest (kcal/mol)
1	C1-S2-C5-N6 64°; C5-N6-O7-C8 174°; N6-O7-C8-O9 -4°; O7-C8-C10-N11 -32°; C8-C10-N11-O12 -62°	0.00
2	C1-S2-C5-N6 -63°; C5-N6-O7-C8 -161°; N6-O7-C8-O9 8°; O7-C8-C10-N11 38°; C8-C10-N11-O12 -107°	0.08

### CS(=O)(=O)/C=N/OC(=O)C[SiH3]

conformer	shape	energy above the lowest (kcal/mol)
1	C1-S2-C5-N6 0°; C5-N6-O7-C8 -179°; N6-O7-C8-O9 2°; O7-C8-C10-Si11 91°	0.00
2	C1-S2-C5-N6 -1°; C5-N6-O7-C8 180°; N6-O7-C8-O9 0°; O7-C8-C10-Si11 -179°	1.05
3	C1-S2-C5-N6 2°; C5-N6-O7-C8 177°; N6-O7-C8-O9 -178°; O7-C8-C10-Si11 -82°	1.43

### CS(=O)(=O)/C=N\OC(=O)C[SiH3]

conformer	shape	energy above the lowest (kcal/mol)
1	C1-S2-C5-N6 62°; C5-N6-O7-C8 178°; N6-O7-C8-O9 3°; O7-C8-C10-Si11 -85°	0.00
2	C1-S2-C5-N6 -52°; C5-N6-O7-C8 -176°; N6-O7-C8-O9 -175°; O7-C8-C10-Si11 81°	0.31

### CS(=O)(=O)CC(=O)O/N=C\CC#N

conformer	shape	energy above the lowest (kcal/mol)
1	C1-S2-C5-C6 70°; S2-C5-C6-O7 -84°; C5-C6-O8-N9 -177°; C6-O8-N9-C10 139°; N9-C10-C11-C12 -174°	0.00
2	C1-S2-C5-C6 71°; S2-C5-C6-O7 -83°; C5-C6-O8-N9 -179°; C6-O8-N9-C10 133°; N9-C10-C11-C12 -167°	0.02
3	C1-S2-C5-C6 65°; S2-C5-C6-O7 -85°; C5-C6-O8-N9 177°; C6-O8-N9-C10 100°; N9-C10-C11-C12 -93°	0.46
4	C1-S2-C5-C6 -71°; S2-C5-C6-O7 84°; C5-C6-O8-N9 178°; C6-O8-N9-C10 -137°; N9-C10-C11-C12 -96°	0.97
5	C1-S2-C5-C6 -71°; S2-C5-C6-O7 83°; C5-C6-O8-N9 179°; C6-O8-N9-C10 -130°; N9-C10-C11-C12 -123°	1.07

### CS(=O)(=O)CC(=O)O/N=C/CC(=O)O

conformer	shape	energy above the lowest (kcal/mol)
1	C1-S2-C5-C6 -67°; S2-C5-C6-O7 73°; C5-C6-O8-N9 180°; C6-O8-N9-C10 -175°; N9-C10-C11-C12 127°	0.00
2	C1-S2-C5-C6 68°; S2-C5-C6-O7 -74°; C5-C6-O8-N9 -180°; C6-O8-N9-C10 167°; N9-C10-C11-C12 -129°	0.00
3	C1-S2-C5-C6 -67°; S2-C5-C6-O7 75°; C5-C6-O8-N9 -178°; C6-O8-N9-C10 -160°; N9-C10-C11-C12 -121°	1.13
4	C1-S2-C5-C6 -68°; S2-C5-C6-O7 87°; C5-C6-O8-N9 -2°; C6-O8-N9-C10 160°; N9-C10-C11-C12 -122°	1.45
5	C1-S2-C5-C6 67°; S2-C5-C6-O7 -88°; C5-C6-O8-N9 3°; C6-O8-N9-C10 -159°; N9-C10-C11-C12 -118°	1.70